Calculated conformers (isolated molecules, atoms numbered as in the SMILES, hydrogens last, ±0.4 kJ/mol)

C[S@](=O)C=C=CC#N

{"conformer": "1", "shape": "C1-S2-C4-C5 -115°", "delta_e_kj_per_mol": 0.0}
{"conformer": "2", "shape": "C1-S2-C4-C5 120°", "delta_e_kj_per_mol": 0.9}

C[S@](=O)C=C=CC(C)(C)C

{"conformer": "1", "shape": "C1-S2-C4-C5 120°; C5-C6-C7-C8 3°", "delta_e_kj_per_mol": 0.0}
{"conformer": "2", "shape": "C1-S2-C4-C5 -123°; C5-C6-C7-C8 121°", "delta_e_kj_per_mol": 1.0}
{"conformer": "3", "shape": "C1-S2-C4-C5 -66°; C5-C6-C7-C8 -116°", "delta_e_kj_per_mol": 6.9}

C[S@](=O)C=C=CCF

{"conformer": "1", "shape": "C1-S2-C4-C5 -119°; C5-C6-C7-F8 123°", "delta_e_kj_per_mol": 0.0}
{"conformer": "2", "shape": "C1-S2-C4-C5 -11°; C5-C6-C7-F8 -116°", "delta_e_kj_per_mol": 0.5}
{"conformer": "3", "shape": "C1-S2-C4-C5 -111°; C5-C6-C7-F8 -4°", "delta_e_kj_per_mol": 0.7}
{"conformer": "4", "shape": "C1-S2-C4-C5 -10°; C5-C6-C7-F8 114°", "delta_e_kj_per_mol": 1.0}